**Isomers, calculated (gas phase, 298.15 K, machine-learned potential, ±0.4 kcal/mol)**

C16H28N6O:

{"isomer": "C[C@H](Oc1nccnc1CNC[C@@H]1CN[C@H]2NCC[C@@H]12)N(C)C", "relative_enthalpy_kcal_per_mol": 0.0}
{"isomer": "C[C@H](Oc1nccnc1CNC[C@H]1CN[C@@H]2NCC[C@H]12)N(C)C", "relative_enthalpy_kcal_per_mol": 0.3}
{"isomer": "C[C@H](Oc1nccnc1CNC[C@H]1CN[C@H]2NCC[C@@H]12)N(C)C", "relative_enthalpy_kcal_per_mol": 2.0}
{"isomer": "C[C@H](Oc1nccnc1CNC[C@@H]1CN[C@H]2NCC[C@H]12)N(C)C", "relative_enthalpy_kcal_per_mol": 15.2}

C4H7F2NO2:

{"isomer": "CN[C@H](C(=O)O)C(F)F", "relative_enthalpy_kcal_per_mol": 0.0}
{"isomer": "O=CN(CO)CC(F)F", "relative_enthalpy_kcal_per_mol": 5.0}
{"isomer": "CC(=O)ONCC(F)F", "relative_enthalpy_kcal_per_mol": 33.2}